Calculated reaction enthalpies from bond strengths (isolated molecules, 298.15 K, bond dissociation enthalpies in kJ/mol, machine-learned potential, ±2 kJ/mol)

COc1ccc(C(C)(O)O)cc1 + C (methane) -> COc1ccc(C(C)(O)OC)cc1 + [H][H] (hydrogen): ΔH 97.8 kJ/mol
  broken: O-H in COc1ccc(C(C)(O)O)cc1 447.0, C-H in C (methane) 438.0
  formed: O-C in COc1ccc(C(C)(O)OC)cc1 351.8, H-H in [H][H] (hydrogen) 435.4

CP(C)C(O)(O)Cc1ccccc1 + S (hydrogen sulfide) -> SCc1ccccc1 + CP(C)C(O)O: ΔH 41.8 kJ/mol
  broken: C-C in CP(C)C(O)(O)Cc1ccccc1 305.6, S-H in S (hydrogen sulfide) 380.5
  formed: C-S in SCc1ccccc1 260.7, C-H in CP(C)C(O)O 383.6